# Calculated enthalpies of homolysis (isolated molecules, 298.15 K, some bonds left out, ±2 kJ/mol)

## CC(CCCO)ON=O

bond	radicals formed	enthalpy of homolysis (kJ/mol)
O-H	CC(CCC[O])ON=O + hydrogen atom, [H]	438
C-H	[CH2]C(CCCO)ON=O + hydrogen atom, [H]	432
C-H	CC(C[CH]CO)ON=O + hydrogen atom, [H]	417
C-H	CC([CH]CCO)ON=O + hydrogen atom, [H]	413
C-H	CC(CC[CH]O)ON=O + hydrogen atom, [H]	400
C-O	[CH2]CCC(C)ON=O + hydroxyl radical, [OH]	395
C-C	[CH2]C(C)ON=O + [CH2]CO	381
C-C	methyl radical, [CH3] + O=NO[CH]CCCO	369
C-C	[CH2]CC(C)ON=O + [CH2]O	363
C-O	C[CH]CCCO + [O]N=O	259
N-O	CC([O])CCCO + [N]=O	174

## C=CC1CC(S)OC1=O

bond	radicals formed	enthalpy of homolysis (kJ/mol)
C-H	[CH]=CC1CC(S)OC1=O + hydrogen atom, [H]	464
C-H	C=[C]C1CC(S)OC1=O + hydrogen atom, [H]	455
C-H	C=CC1[CH]C(S)OC1=O + hydrogen atom, [H]	416
C-C	vinyl radical, [CH]=C + O=C1[CH]CC(S)O1	399
C-H	C=CC1C[C](S)OC1=O + hydrogen atom, [H]	395
S-H	C=CC1CC([S])OC1=O + hydrogen atom, [H]	371
C-H	C=C[C]1CC(S)OC1=O + hydrogen atom, [H]	335
C-S	C=CC1C[CH]OC1=O + sulfanyl radical, [SH]	306

## CCC(CO)CO

bond	radicals formed	enthalpy of homolysis (kJ/mol)
O-H	CCC(C[O])CO + hydrogen atom, [H]	443
C-H	[CH2]CC(CO)CO + hydrogen atom, [H]	423
C-H	C[CH]C(CO)CO + hydrogen atom, [H]	412
C-H	CC[C](CO)CO + hydrogen atom, [H]	411
C-O	[CH2]C(CC)CO + hydroxyl radical, [OH]	398
C-H	CCC([CH]O)CO + hydrogen atom, [H]	392
C-C	methyl radical, [CH3] + [CH2]C(CO)CO	373
C-C	ethyl radical, [CH2]C + OC[CH]CO	372
C-C	CC[CH]CO + [CH2]O	364